# Bond strengths (computed, gas phase, 298.15 K, some bonds left out, ±2 kJ/mol)

## CSCOC(=O)C(O)F

bond: radicals formed | bond dissociation enthalpy (kJ/mol)
O-H: CSCOC(=O)C([O])F + [H] | 455.5
C-F: CSCOC(=O)[CH]O + [F] | 427.0
C-O: CSC[O] + O=[C]C(O)F | 413.8
C-O: CSCOC(=O)[CH]F + [OH] | 409.0
C-H: [CH2]SCOC(=O)C(O)F + [H] | 397.8
C-H: CS[CH]OC(=O)C(O)F + [H] | 396.7
C-H: CSCOC(=O)[C](O)F + [H] | 381.7
C-C: CSCO[C]=O + O[CH]F | 376.3
C-S: [CH3] + O=C(OC[S])C(O)F | 309.3
C-S: C[S] + [CH2]OC(=O)C(O)F | 303.6

## C=Cc1ccncc1S

C-C: [CH]=C + Sc1[c]ccnc1 | 484.5
C-H: C=Cc1[c]cncc1S + [H] | 472.0
C-H: [CH]=Cc1ccncc1S + [H] | 467.0
C-H: C=Cc1c[c]ncc1S + [H] | 452.6
C-H: C=Cc1ccn[c]c1S + [H] | 447.6
C-H: C=[C]c1ccncc1S + [H] | 426.7
C-S: C=Cc1[c]cncc1 + [SH] | 365.0
S-H: C=Cc1ccncc1[S] + [H] | 336.4

## CS(=O)(=O)CC(=N)O

C-O: CS(=O)(=O)C[C]=N + [OH] | 455.9
C-H: [CH2]S(=O)(=O)CC(=N)O + [H] | 439.4
O-H: CS(=O)(=O)CC(=N)[O] + [H] | 426.7
N-H: CS(=O)(=O)CC(=[N])O + [H] | 421.1
C-C: [CH2]S(C)(=O)=O + N=[C]O | 406.9
C-H: CS(=O)(=O)[CH]C(=N)O + [H] | 401.4
C-S: [CH3] + N=C(O)C[S](=O)=O | 314.2
C-S: C[S](=O)=O + [CH2]C(=N)O | 269.7

## Oc1cnc(F)cn1

C-F: Oc1cn[c]cn1 + [F] | 524.1
C-O: [OH] + Fc1cn[c]cn1 | 479.0
C-H: Oc1cnc(F)[c]n1 + [H] | 459.2
C-H: Oc1[c]nc(F)cn1 + [H] | 458.6
O-H: [O]c1cnc(F)cn1 + [H] | 395.2

## FC(F)C1CNCOC1

C-F: [F] + F[CH]C1CNCOC1 | 504.6
C-H: F[C](F)C1CNCOC1 + [H] | 422.5
C-H: FC(F)[C]1CNCOC1 + [H] | 422.0
N-H: FC(F)C1C[N]COC1 + [H] | 412.2
C-H: FC(F)C1[CH]OCNC1 + [H] | 400.1
C-C: F[CH]F + [CH]1CNCOC1 | 400.1
C-H: FC(F)C1CN[CH]OC1 + [H] | 393.4
C-H: FC(F)C1[CH]NCOC1 + [H] | 392.8

## COCSCC(=O)OC

C-H: [CH2]OC(=O)CSCOC + [H] | 416.9
C-O: COCSC[C]=O + C[O] | 416.7
C-H: [CH2]OCSCC(=O)OC + [H] | 409.9
C-H: CO[CH]SCC(=O)OC + [H] | 393.7
C-H: COCS[CH]C(=O)OC + [H] | 364.1
C-O: COCSCC([O])=O + [CH3] | 361.0
C-C: [CH2]SCOC + CO[C]=O | 358.8
C-O: [CH3] + COC(=O)CSC[O] | 351.2
C-O: C[O] + [CH2]SCC(=O)OC | 335.3
C-S: [CH2]OC + COC(=O)C[S] | 306.5
C-S: COC[S] + [CH2]C(=O)OC | 290.2

## CSCC=CC=O

C-H: CSCC=[C]C=O + [H] | 460.4
C-H: CSC[C]=CC=O + [H] | 454.8
C-C: [CH]=CCSC + [CH]=O | 410.0
C-C: [CH2]SC + [CH]=CC=O | 400.9
C-H: [CH2]SCC=CC=O + [H] | 395.4
C-H: CSCC=C[C]=O + [H] | 378.6
C-H: CS[CH]C=CC=O + [H] | 332.6
C-S: [CH3] + O=CC=CC[S] | 315.0
C-S: C[S] + [CH2]C=CC=O | 237.8

## COC(=O)C1C=COC1

C-H: COC(=O)C1[C]=COC1 + [H] | 500.8
C-H: COC(=O)C1C=[C]OC1 + [H] | 486.7
C-O: C[O] + O=[C]C1C=COC1 | 420.3
C-H: [CH2]OC(=O)C1C=COC1 + [H] | 416.6
C-H: COC(=O)C1[CH]OC=C1 + [H] | 399.0
C-H: COC(=O)[C]1C=COC1 + [H] | 317.2
C-C: CO[C]=O + [CH]1C=COC1 | 315.6